Enthalpies of homolysis (calculated, isolated molecules, 298.15 K, ±0.5 kcal/mol)

**C=Cc1cc(CN)[nH]n1**

| bond | radicals formed | enthalpy of homolysis (kcal/mol) |
| --- | --- | --- |
| C-C | vinyl radical, [CH]=C + NCc1c[c]n[nH]1 | 122.0 |
| C-H | C=Cc1[c]c(CN)[nH]n1 + hydrogen atom, [H] | 120.2 |
| C-H | [CH]=Cc1cc(CN)[nH]n1 + hydrogen atom, [H] | 111.4 |
| C-H | C=[C]c1cc(CN)[nH]n1 + hydrogen atom, [H] | 107.4 |
| C-C | C=Cc1c[c][nH]n1 + [CH2]N | 104.3 |
| N-H | C=Cc1cc(C[NH])[nH]n1 + hydrogen atom, [H] | 100.3 |
| N-H | C=CC1=N[N]C(CN)=C1 + hydrogen atom, [H] | 100.2 |
| C-H | C=Cc1cc([CH]N)[nH]n1 + hydrogen atom, [H] | 83.6 |
| C-N | [CH2]c1cc(C=C)n[nH]1 + amino radical, [NH2] | 74.5 |

**C=Cc1cc(F)n[nH]1**

| bond | radicals formed | enthalpy of homolysis (kcal/mol) |
| --- | --- | --- |
| C-F | C=Cc1c[c]n[nH]1 + fluorine atom, [F] | 129.6 |
| C-C | vinyl radical, [CH]=C + Fc1c[c][nH]n1 | 123.7 |
| C-H | C=Cc1[c]c(F)n[nH]1 + hydrogen atom, [H] | 122.1 |
| C-H | [CH]=Cc1cc(F)n[nH]1 + hydrogen atom, [H] | 111.0 |
| C-H | C=[C]c1cc(F)n[nH]1 + hydrogen atom, [H] | 105.1 |
| N-H | C=CC1=CC(F)=N[N]1 + hydrogen atom, [H] | 99.0 |

**C=Cc1cc(N(C)C)n[nH]1**

| bond | radicals formed | enthalpy of homolysis (kcal/mol) |
| --- | --- | --- |
| C-C | vinyl radical, [CH]=C + CN(C)c1c[c][nH]n1 | 123.2 |
| C-H | C=Cc1[c]c(N(C)C)n[nH]1 + hydrogen atom, [H] | 119.9 |
| C-H | [CH]=Cc1cc(N(C)C)n[nH]1 + hydrogen atom, [H] | 110.9 |
| C-H | C=[C]c1cc(N(C)C)n[nH]1 + hydrogen atom, [H] | 104.5 |
| C-N | C=Cc1c[c]n[nH]1 + C[N]C | 101.7 |
| C-H | [CH2]N(C)c1cc(C=C)[nH]n1 + hydrogen atom, [H] | 91.3 |
| N-H | C=CC1=CC(N(C)C)=N[N]1 + hydrogen atom, [H] | 87.0 |
| C-N | C=Cc1cc([N]C)n[nH]1 + methyl radical, [CH3] | 71.0 |

**C=Cc1cc(S(C)(=O)=O)n[nH]1**

| bond | radicals formed | enthalpy of homolysis (kcal/mol) |
| --- | --- | --- |
| C-C | vinyl radical, [CH]=C + CS(=O)(=O)c1c[c][nH]n1 | 124.4 |
| C-H | C=Cc1[c]c(S(C)(=O)=O)n[nH]1 + hydrogen atom, [H] | 122.9 |
| C-H | [CH]=Cc1cc(S(C)(=O)=O)n[nH]1 + hydrogen atom, [H] | 111.5 |
| C-H | C=[C]c1cc(S(C)(=O)=O)n[nH]1 + hydrogen atom, [H] | 105.3 |
| C-H | [CH2]S(=O)(=O)c1cc(C=C)[nH]n1 + hydrogen atom, [H] | 104.8 |
| N-H | C=CC1=CC(S(C)(=O)=O)=N[N]1 + hydrogen atom, [H] | 101.5 |
| C-S | C=Cc1c[c]n[nH]1 + C[S](=O)=O | 85.0 |
| C-S | C=Cc1cc([S](=O)=O)n[nH]1 + methyl radical, [CH3] | 73.2 |

**C=Cc1cc(S(C)=O)n[nH]1**

| bond | radicals formed | enthalpy of homolysis (kcal/mol) |
| --- | --- | --- |
| C-C | vinyl radical, [CH]=C + CS(=O)c1c[c][nH]n1 | 124.0 |
| C-H | C=Cc1[c]c(S(C)=O)n[nH]1 + hydrogen atom, [H] | 122.8 |
| C-H | [CH]=Cc1cc(S(C)=O)n[nH]1 + hydrogen atom, [H] | 110.9 |
| C-H | C=[C]c1cc(S(C)=O)n[nH]1 + hydrogen atom, [H] | 105.1 |
| C-H | [CH2]S(=O)c1cc(C=C)[nH]n1 + hydrogen atom, [H] | 102.6 |
| N-H | C=CC1=CC(S(C)=O)=N[N]1 + hydrogen atom, [H] | 99.3 |
| C-S | C=Cc1c[c]n[nH]1 + C[S]=O | 69.0 |
| C-S | C=Cc1cc([S]=O)n[nH]1 + methyl radical, [CH3] | 51.9 |

**C=Cc1cc(S)[nH]n1**

| bond | radicals formed | enthalpy of homolysis (kcal/mol) |
| --- | --- | --- |
| C-C | vinyl radical, [CH]=C + Sc1c[c]n[nH]1 | 121.9 |
| C-H | C=Cc1[c]c(S)[nH]n1 + hydrogen atom, [H] | 120.8 |
| C-H | [CH]=Cc1cc(S)[nH]n1 + hydrogen atom, [H] | 111.5 |
| C-H | C=[C]c1cc(S)[nH]n1 + hydrogen atom, [H] | 107.7 |
| N-H | C=CC1=N[N]C(S)=C1 + hydrogen atom, [H] | 94.8 |
| C-S | C=Cc1c[c][nH]n1 + sulfanyl radical, [SH] | 94.2 |
| S-H | C=Cc1cc([S])[nH]n1 + hydrogen atom, [H] | 76.0 |